**Electron affinities of radicals (computed, gas phase, 298.15 K, machine-learned potential, ±0.019 eV)**

radical: anion; electron affinity (eV)
CC(C)[CH]C(N)=O: CC(C)[CH-]C(N)=O; 1.476
CC(C)CC([NH])=O: CC(C)CC([NH-])=O; 2.847